Calculated positions (nm), molecules relaxed and distorted. Atoms in the order of the SMILES, hydrogens last

COC(=O)/C=C/C(=O)CC(F)F:

Relaxed:
20
positions
C 0.2993 -0.3301 -0.0952
O 0.2009 -0.2307 -0.1267
C 0.1493 -0.1683 -0.0201
O 0.1806 -0.1919 0.0939
C 0.0495 -0.0670 -0.0619
C -0.0140 0.0067 0.0294
C -0.1139 0.1093 -0.0112
O -0.1423 0.1292 -0.1273
C -0.1803 0.1852 0.1014
C -0.2567 0.3052 0.0523
F -0.3324 0.3551 0.1539
F -0.1697 0.4027 0.0160
H 0.3822 -0.2849 -0.0416
H 0.3320 -0.3697 -0.1906
H 0.2552 -0.4082 -0.0339
H 0.0297 -0.0540 -0.1675
H 0.0076 -0.0076 0.1345
H -0.2491 0.1174 0.1523
H -0.1065 0.2175 0.1749
H -0.3216 0.2845 -0.0323

898.1 kJ/mol higher:
20
positions
C 0.2986 -0.3164 -0.0902
O 0.2001 -0.2330 -0.1372
C 0.1464 -0.1692 -0.0008
O 0.1827 -0.1945 0.0871
C 0.0678 -0.0514 -0.0579
C -0.0201 0.0275 0.0305
C -0.1080 0.1104 -0.0205
O -0.1454 0.1177 -0.1282
C -0.1839 0.1789 0.0974
C -0.2521 0.3188 0.0431
F -0.3231 0.3685 0.1590
F -0.1785 0.3942 0.0073
H 0.3847 -0.2874 -0.0368
H 0.3321 -0.3715 -0.1983
H 0.2543 -0.4083 -0.0393
H 0.0380 -0.0388 -0.1599
H 0.0220 0.0017 0.1385
H -0.2354 0.1176 0.1596
H -0.1147 0.2061 0.1929
H -0.3120 0.2859 -0.0318

Clc1ccc(COC[C@H]2CO2)cc1:

125.3 kJ/mol higher:
24
positions
Cl -0.3345 -0.3269 0.1519
C -0.1943 -0.2441 0.1033
C -0.1452 -0.2738 -0.0358
C -0.0377 -0.2103 -0.0882
C 0.0274 -0.1162 0.0045
C 0.1605 -0.0399 -0.0506
O 0.1333 0.0380 -0.1637
C 0.0441 0.1481 -0.1358
C 0.1053 0.2479 -0.0477
C 0.0252 0.3332 0.0416
O 0.0901 0.2301 0.0948
C -0.0100 -0.0907 0.1320
C -0.1215 -0.1632 0.1784
H -0.2031 -0.3412 -0.0975
H 0.0003 -0.2239 -0.1843
H 0.2244 -0.1160 -0.0935
H 0.2040 0.0118 0.0258
H 0.0200 0.1863 -0.2296
H -0.0478 0.1022 -0.0946
H 0.2055 0.2807 -0.0814
H 0.0584 0.4346 0.0666
H -0.0845 0.3149 0.0339
H 0.0354 -0.0234 0.1947
H -0.1588 -0.1452 0.2765

Relaxed:
24
positions
Cl -0.3338 -0.3294 0.1522
C -0.1924 -0.2478 0.0939
C -0.1493 -0.2709 -0.0362
C -0.0358 -0.2056 -0.0821
C 0.0345 -0.1177 0.0003
C 0.1567 -0.0472 -0.0520
O 0.1285 0.0351 -0.1647
C 0.0431 0.1438 -0.1353
C 0.1067 0.2457 -0.0456
C 0.0239 0.3335 0.0367
O 0.0937 0.2237 0.0957
C -0.0113 -0.0955 0.1298
C -0.1246 -0.1606 0.1777
H -0.2039 -0.3393 -0.0995
H -0.0014 -0.2226 -0.1834
H 0.2294 -0.1196 -0.0885
H 0.2030 0.0110 0.0280
H 0.0202 0.1897 -0.2314
H -0.0503 0.1096 -0.0894
H 0.2052 0.2801 -0.0753
H 0.0609 0.4313 0.0643
H -0.0837 0.3222 0.0335
H 0.0410 -0.0252 0.1933
H -0.1604 -0.1437 0.2782

CCCSCC(F)F:

Relaxed:
18
positions
C 0.1732 -0.1295 0.1169
C 0.1141 -0.1041 -0.0209
C -0.0365 -0.1257 -0.0283
S -0.1360 -0.0238 0.0839
C -0.0923 0.1438 0.0353
C -0.1526 0.1866 -0.0958
F -0.1285 0.3191 -0.1158
F -0.0936 0.1205 -0.1992
H 0.1313 -0.0616 0.1909
H 0.2813 -0.1162 0.1157
H 0.1521 -0.2313 0.1499
H 0.1383 -0.0032 -0.0546
H 0.1597 -0.1715 -0.0937
H -0.0613 -0.2273 0.0028
H -0.0724 -0.1122 -0.1300
H -0.1323 0.2083 0.1134
H 0.0156 0.1582 0.0314
H -0.2599 0.1697 -0.1019

14.8 kJ/mol higher:
18
positions
C 0.1736 -0.1296 0.1176
C 0.1149 -0.1026 -0.0191
C -0.0361 -0.1271 -0.0254
S -0.1342 -0.0258 0.0841
C -0.0918 0.1406 0.0372
C -0.1541 0.1858 -0.0981
F -0.1285 0.3169 -0.1145
F -0.0953 0.1231 -0.2004
H 0.1274 -0.0632 0.1924
H 0.2790 -0.1175 0.1131
H 0.1532 -0.2311 0.1465
H 0.1388 -0.0066 -0.0556
H 0.1596 -0.1722 -0.0946
H -0.0620 -0.2286 0.0049
H -0.0716 -0.1146 -0.1262
H -0.1319 0.2069 0.1146
H 0.0177 0.1556 0.0323
H -0.2601 0.1682 -0.1024

CC(C)(C)Cc1cccc(-c2cccs2)c1:

Relaxed:
34
positions
C 0.1778 0.3579 0.0769
C 0.1422 0.2094 0.0828
C 0.0173 0.1913 0.1686
C 0.2584 0.1326 0.1451
C 0.1170 0.1620 -0.0620
C 0.0824 0.0165 -0.0772
C 0.1815 -0.0787 -0.1011
C 0.1491 -0.2135 -0.1124
C 0.0174 -0.2554 -0.0996
C -0.0840 -0.1617 -0.0774
C -0.2236 -0.2051 -0.0658
C -0.2838 -0.3148 -0.1220
C -0.4215 -0.3257 -0.0893
C -0.4641 -0.2243 -0.0083
S -0.3370 -0.1157 0.0285
C -0.0498 -0.0267 -0.0670
H 0.1958 0.3971 0.1771
H 0.0968 0.4156 0.0321
H 0.2678 0.3740 0.0175
H 0.0345 0.2314 0.2687
H -0.0679 0.2441 0.1254
H -0.0093 0.0861 0.1786
H 0.3493 0.1441 0.0857
H 0.2361 0.0262 0.1527
H 0.2789 0.1700 0.2455
H 0.0362 0.2228 -0.1038
H 0.2066 0.1836 -0.1206
H 0.2845 -0.0470 -0.1110
H 0.2270 -0.2863 -0.1304
H -0.0071 -0.3605 -0.1055
H -0.2315 -0.3836 -0.1867
H -0.4861 -0.4046 -0.1246
H -0.5627 -0.2077 0.0317
H -0.1282 0.0467 -0.0526

76.9 kJ/mol higher:
34
positions
C 0.1798 0.3596 0.0747
C 0.1432 0.2095 0.0795
C 0.0154 0.1893 0.1652
C 0.2590 0.1339 0.1421
C 0.1164 0.1617 -0.0603
C 0.0874 0.0146 -0.0783
C 0.1801 -0.0753 -0.1032
C 0.1474 -0.2125 -0.1127
C 0.0169 -0.2572 -0.1002
C -0.0864 -0.1620 -0.0783
C -0.2198 -0.2036 -0.0626
C -0.2871 -0.3168 -0.1235
C -0.4240 -0.3228 -0.0898
C -0.4631 -0.2281 -0.0059
S -0.3373 -0.1118 0.0263
C -0.0493 -0.0260 -0.0674
H 0.1964 0.3945 0.1791
H 0.0971 0.4133 0.0311
H 0.2690 0.3727 0.0176
H 0.0340 0.2321 0.2668
H -0.0651 0.2445 0.1283
H -0.0077 0.0893 0.1815
H 0.3491 0.1411 0.0876
H 0.2367 0.0252 0.1501
H 0.2780 0.1688 0.2439
H 0.0408 0.2224 -0.1016
H 0.2060 0.1814 -0.1205
H 0.2843 -0.0481 -0.1127
H 0.2266 -0.2876 -0.1284
H -0.0108 -0.3593 -0.1041
H -0.2351 -0.3860 -0.1861
H -0.4883 -0.4030 -0.1248
H -0.5614 -0.2079 0.0332
H -0.1251 0.0450 -0.0533

N#CC[C@H](O)COP(=O)(O)O:

Relaxed:
19
positions
N -0.0398 -0.1040 -0.2401
C -0.0470 -0.1505 -0.1346
C -0.0550 -0.2059 0.0003
C -0.0733 -0.0970 0.1077
O -0.1888 -0.0222 0.0826
C 0.0523 -0.0135 0.1289
O 0.1122 0.0301 0.0060
P 0.0645 0.1631 -0.0643
O -0.0744 0.1981 -0.0338
O 0.1681 0.2724 -0.0184
O 0.1043 0.1398 -0.2128
H -0.1415 -0.2719 0.0041
H 0.0346 -0.2652 0.0190
H -0.0896 -0.1499 0.2019
H -0.1648 0.0593 0.0349
H 0.0282 0.0719 0.1923
H 0.1286 -0.0739 0.1778
H 0.1241 0.3557 0.0006
H 0.0573 0.0638 -0.2519

77.3 kJ/mol higher:
19
positions
N -0.0361 -0.1019 -0.2409
C -0.0461 -0.1459 -0.1372
C -0.0623 -0.2030 -0.0060
C -0.0728 -0.0993 0.1090
O -0.1941 -0.0270 0.0831
C 0.0488 -0.0148 0.1221
O 0.1089 0.0347 0.0036
P 0.0576 0.1667 -0.0625
O -0.0778 0.2033 -0.0353
O 0.1616 0.2703 -0.0208
O 0.1005 0.1441 -0.2174
H -0.1416 -0.2747 0.0024
H 0.0352 -0.2621 0.0212
H -0.0812 -0.1565 0.2072
H -0.1660 0.0635 0.0420
H 0.0356 0.0637 0.1898
H 0.1333 -0.0685 0.1780
H 0.1244 0.3574 -0.0008
H 0.0538 0.0668 -0.2564

C#CCSCCc1ccccc1:

Relaxed:
24
positions
C 0.1767 0.2118 0.2122
C 0.1652 0.1836 0.0956
C 0.1469 0.1483 -0.0444
S 0.0042 0.2316 -0.1210
C -0.1304 0.1857 -0.0093
C -0.1974 0.0516 -0.0398
C -0.1025 -0.0645 -0.0302
C -0.0549 -0.1067 0.0940
C 0.0398 -0.2079 0.1033
C 0.0880 -0.2691 -0.0120
C 0.0402 -0.2288 -0.1362
C -0.0545 -0.1273 -0.1450
H 0.1889 0.2372 0.3146
H 0.1381 0.0404 -0.0553
H 0.2324 0.1816 -0.1032
H -0.0913 0.1883 0.0925
H -0.2029 0.2664 -0.0184
H -0.2796 0.0383 0.0310
H -0.2407 0.0553 -0.1398
H -0.0910 -0.0586 0.1841
H 0.0762 -0.2388 0.2004
H 0.1619 -0.3476 -0.0050
H 0.0770 -0.2761 -0.2263
H -0.0903 -0.0949 -0.2419

39.8 kJ/mol higher:
24
positions
C 0.1767 0.2146 0.2106
C 0.1614 0.1852 0.0950
C 0.1456 0.1498 -0.0434
S 0.0031 0.2297 -0.1200
C -0.1296 0.1860 -0.0089
C -0.1979 0.0493 -0.0360
C -0.1071 -0.0651 -0.0307
C -0.0570 -0.1058 0.0952
C 0.0393 -0.2056 0.1002
C 0.0891 -0.2673 -0.0131
C 0.0406 -0.2261 -0.1367
C -0.0501 -0.1274 -0.1429
H 0.1876 0.2389 0.3180
H 0.1384 0.0384 -0.0548
H 0.2299 0.1806 -0.1017
H -0.0886 0.1866 0.0915
H -0.2024 0.2660 -0.0167
H -0.2800 0.0380 0.0304
H -0.2428 0.0586 -0.1411
H -0.0860 -0.0591 0.1832
H 0.0748 -0.2365 0.1969
H 0.1642 -0.3451 -0.0093
H 0.0778 -0.2751 -0.2257
H -0.0942 -0.0922 -0.2412